**Computed bonds broken and formed (isolated molecules, 298.15 K, bond dissociation enthalpies in kcal/mol, from a machine-learned potential, ±0.5 kcal/mol)**

CCCC(C)N + BrBr -> CC(N)CCBr + CBr: ΔH -6.8 kcal/mol
  broken: C-C in CCCC(C)N 88.7, Br-Br in BrBr 46.0
  formed: C-Br in CC(N)CCBr 71.3, C-Br in CBr 70.2

CCCC(C)N(C)C + ClCl -> CCC(Cl)C(C)N(C)C + Cl: ΔH -31.3 kcal/mol
  broken: C-H in CCCC(C)N(C)C 98.6, Cl-Cl in ClCl 57.8
  formed: C-Cl in CCC(Cl)C(C)N(C)C 84.7, H-Cl in Cl 103.0